**Reaction energies, computed (isolated molecules, 298.15 K, ±0.019 to 0.05 eV)**

reaction,type,reaction enthalpy (eV),Gibbs energy of reaction (eV)
ON=Cc1cc(Br)[nH]n1 + ClCl = ON=Cc1n[nH]c(Br)c1Cl + Cl,chlorination of the aromatic ring,-1.025,-1.004
C#CCC1C=CCCC1[SiH3] + ClCl = C#CCC1(Cl)C=CCCC1[SiH3] + Cl,chlorination of a saturated carbon,-1.427,-1.377
N#Cc1cccc(C(=O)NCC(=O)O)c1 + O[N+](=O)[O-] = N#Cc1cc(C(=O)NCC(=O)O)cc([N+](=O)[O-])c1 + O,nitration of the aromatic ring with nitric acid,-1.173,-1.104
COC(=O)c1ccc(C(N)=O)cn1 + ClCl = NC(=O)c1ccc(C(=O)OCCl)nc1 + Cl,chlorination of a saturated carbon,-1.204,-1.164
C=CCCCC(Br)OC + O = COC(Br)CCCC(C)O,addition of water to the C=C bond,-0.513,0.006
C=CN(C)C + Cl = CN(C)CCCl,addition of hydrogen chloride to the C=C bond,-0.379,0.060
O=C(O)c1ccc(C2CC2)cn1 + CN = CNC(=O)c1ccc(C2CC2)cn1 + O,condensation of the acid with methylamine,-0.396,-0.380
C#CCP(COC)N(c1nnn(C(=O)O)n1)c1nnno1 + CN = C#CCP(COC)N(c1nnn(C(=O)NC)n1)c1nnno1 + O,condensation of the acid with methylamine,-0.554,-0.518